Computed reaction thermochemistry (isolated molecules, 298.15 K, ±0.6 kcal/mol)

reaction: type; reaction enthalpy (kcal/mol); ΔG (kcal/mol)
O=CC1CCNC(=O)C1 + ClCl → O=CC1CC(=O)NCC1Cl + Cl: chlorination of a saturated carbon; -28.9; -28.0